## Conformers of C(=N\c1cccc2cnccc12)/n1cnnn1 (calculated, gas phase, atoms numbered as in the SMILES, hydrogens last, from a machine-learned potential, ±0.1 kcal/mol)

| conformer | shape | relative energy (kcal/mol) |
| --- | --- | --- |
| 1 | C1-N2-C3-C4 -47°; N2-C1-N13-C14 -2° | 0.00 |
| 2 | C1-N2-C3-C4 -47°; N2-C1-N13-C14 178° | 4.57 |